## Deprotonation enthalpies (calculated, isolated molecules, 298.15 K, ±0.5 kcal/mol)

### O=CC(C=CC1CO1)C(F)(F)F

{"ion_formed": "O=C[C-](C=CC1CO1)C(F)(F)F", "atom": "C", "deprotonation_enthalpy_kcal_per_mol": 330.3}

### C=CCNC(=O)C(Br)CBr

{"ion_formed": "C=CC[N-]C(=O)C(Br)CBr", "atom": "N", "deprotonation_enthalpy_kcal_per_mol": 344.8}

### C=CN1CC(CC)CC1=O

{"ion_formed": "C=CN1CC(CC)[CH-]C1=O", "atom": "C", "deprotonation_enthalpy_kcal_per_mol": 366.4}